Calculated positions (bohr), relaxed molecules. Atoms in the order of the SMILES, hydrogens last

# CC(C)[C@@H]1O[C@@H]1C#N

atom x y z
C1 -2.932 1.867 -1.267
C2 -0.399 0.956 -0.242
C3 1.784 1.720 -1.959
C4 -0.446 -1.866 0.037
O5 -1.777 -2.879 2.157
C6 0.899 -3.192 2.075
C7 2.337 -1.761 3.915
N8 3.535 -0.633 5.352
H9 -2.960 3.921 -1.398
H10 -3.264 1.110 -3.157
H11 -4.479 1.270 -0.050
H12 -0.106 1.762 1.635
H13 3.597 1.132 -1.179
H14 1.573 0.870 -3.825
H15 1.824 3.764 -2.199
H16 -0.732 -2.934 -1.694
H17 1.548 -5.110 1.798

# N/C=C/C=C\C=C/C(N)=O

C2=C3 E: N1 and C4 on opposite sides
C4=C5 Z: C3 and C6 on the same side
C6=C7 Z: C5 and C8 on the same side

atom x y z
N1 -5.174 -6.825 0.123
C2 -3.696 -5.166 1.492
C3 -2.380 -3.208 0.532
C4 -0.769 -1.683 2.111
C5 0.652 0.337 1.431
C6 0.787 1.300 -1.115
C7 2.139 3.298 -1.948
C8 3.789 4.922 -0.378
N9 4.960 6.803 -1.709
O10 4.101 4.699 1.894
H11 -6.585 -7.659 1.080
H12 -5.702 -6.235 -1.604
H13 -3.546 -5.609 3.484
H14 -2.542 -2.790 -1.465
H15 -0.709 -2.233 4.086
H16 1.756 1.299 2.848
H17 -0.316 0.319 -2.534
H18 2.025 3.772 -3.936
H19 6.258 7.835 -0.790
H20 4.949 6.827 -3.600